# Heats of reaction, calculated (gas phase, 298.15 K, from a machine-learned potential, ±0.02 eV)

reaction: type; heat of reaction (eV)
C=CC1CCC1CC + hydrogen ([H][H]) = CCC1CCC1CC: hydrogenation of the C=C bond; -1.290
C=CC1CCC1CC + chlorine (ClCl) = C=CC1CCC1C(C)Cl + hydrogen chloride (Cl): chlorination of a saturated carbon; -1.390